Electron affinities of radicals (computed, isolated molecules, 298.15 K, ±2 kJ/mol):

radical	anion	electron affinity (kJ/mol)
[CH2]C(=O)CC(=O)CC(O)c1cccs1	[CH2-]C(=O)CC(=O)CC(O)c1cccs1	283.2
CC(=O)[CH]C(=O)CC(O)c1cccs1	CC(=O)[CH-]C(=O)CC(O)c1cccs1	323.3
CC(=O)CC(=O)[CH]C(O)c1cccs1	CC(=O)CC(=O)[CH-]C(O)c1cccs1	273.6
CC(=O)CC(=O)CC([O])c1cccs1	CC(=O)CC(=O)CC([O-])c1cccs1	305.4